Enthalpies of isomers, computed (gas phase, 298.15 K, ±0.014 eV)

**C8H8OS**

isomer	ΔH relative to the lowest isomer listed (eV)
CC(=O)c1ccccc1S	0.000
OCC1=C[C@H]1c1cccs1	2.864
O[C@H]1C=C(c2cccs2)C1	1.640

**C11H13NO3S**

isomer	ΔH relative to the lowest isomer listed (eV)
COc1ccc(/C=C/C=N\S(C)(=O)=O)cc1	0.098
COc1ccc(/C=C\C=N\S(C)(=O)=O)cc1	0.140
COc1ccc(/C=C\C=N/S(C)(=O)=O)cc1	0.270
COc1ccc(/C=C/C=N/S(C)(=O)=O)cc1	0.000

**C4H6OS2**

isomer	ΔH relative to the lowest isomer listed (eV)
C[S@](=O)C=C=CS	2.224
CSC(=S)CC=O	0.235
CC(=O)CC(=S)S	0.000